**Computed enthalpies of isomers (isolated molecules, 298.15 K)**

C11H17ClF2N2O2Si (±0.3 kcal/mol):

| isomer | relative enthalpy (kcal/mol) |
| --- | --- |
| C[Si](C)(C)[C@@]1(Cl)C[C@@H]1C(F)(F)CO[C@@H](C#N)C(N)=O | 0.0 |
| C[Si](C)(C)[C@@]1(Cl)C[C@@H]1C(F)(F)CO[C@H](C#N)C(N)=O | 0.2 |
| C[Si](C)(C)[C@@]1(Cl)C[C@H]1C(F)(F)CO[C@@H](C#N)C(N)=O | 0.9 |
| C[Si](C)(C)[C@@]1(Cl)C[C@H]1C(F)(F)CO[C@H](C#N)C(N)=O | 1.3 |

C10H18O4S (±0.2 kcal/mol):

| isomer | relative enthalpy (kcal/mol) |
| --- | --- |
| COC(=O)[C@@H]1CCCC[C@@H](S(C)(=O)=O)C1 | 0.0 |
| COC(=O)[C@@H]1CCCC[C@H](S(C)(=O)=O)C1 | 2.4 |

C8H12F3NOS (±0.2 kcal/mol):

| isomer | relative enthalpy (kcal/mol) |
| --- | --- |
| CC(=O)C[C@@H]1CNCS[C@@H]1C(F)(F)F | 0.0 |
| CC(=O)C[C@@H]1CNCS[C@H]1C(F)(F)F | 1.2 |

C8H6N4S (±0.2 kcal/mol):

| isomer | relative enthalpy (kcal/mol) |
| --- | --- |
| C(=C\c1nncs1)/c1ccncn1 | 0.0 |
| C(=C/c1nncs1)/c1ccncn1 | 2.7 |

C13H24N4O2S (±0.3 kcal/mol):

| isomer | relative enthalpy (kcal/mol) |
| --- | --- |
| CS[C@@H]1[C@H](NN)O[C@@H]2C[C@@H](/C=N\O)CC[C@]12C[C@@H]1CN1 | 0.0 |
| CS[C@@H]1[C@@H](NN)O[C@@H]2C[C@H](/C=N/O)CC[C@@]12C[C@@H]1CN1 | 1.7 |
| CS[C@@H]1[C@H](NN)O[C@@H]2C[C@H](/C=N/O)CC[C@@]12C[C@@H]1CN1 | 5.2 |
| CS[C@@H]1[C@@H](NN)O[C@@H]2C[C@@H](/C=N\O)CC[C@@]12C[C@H]1CN1 | 6.9 |

C13H13NO2 (±0.7 kcal/mol):

| isomer | relative enthalpy (kcal/mol) |
| --- | --- |
| NC(=O)Cc1cc(CO)cc2ccccc12 | 0.0 |
| COC(=O)c1cccc2ccc(CN)cc12 | 10.1 |
| CC(=O)Oc1ccc(Cc2ccccc2)[nH]1 | 17.6 |
| Cc1ccc(CC(=O)C(=O)CCC#N)cc1 | 27.8 |
| COc1cc(O)cc(Cc2ccccn2)c1 | 29.0 |
| C#CCCOC(=O)/C=C/c1ccc(N)cc1 | 59.1 |

C12H24N2 (±0.2 kcal/mol):

| isomer | relative enthalpy (kcal/mol) |
| --- | --- |
| CCC[C@@H]1C[C@@]2(CN)CC[C@H](N)C[C@@H]12 | 0.0 |
| CCC[C@@H]1C[C@@]2(CN)CC[C@@H](N)C[C@@H]12 | 1.0 |
| CCC[C@@H]1C[C@@]2(CN)CC[C@H](N)C[C@H]12 | 14.9 |
| CCC[C@@H]1C[C@@]2(CN)CC[C@@H](N)C[C@H]12 | 16.3 |

C4H9NOS (±0.17 kcal/mol):

| isomer | relative enthalpy (kcal/mol) |
| --- | --- |
| N[C@@H]1CO[C@@H](S)C1 | 0.0 |
| N[C@@H]1CO[C@H](S)C1 | 0.7 |